Bonds broken and formed (calculated, gas phase, 298.15 K, bond dissociation enthalpies in kcal/mol, ±0.6 kcal/mol):

C=CC(Oc1ccccc1)SC#N + methane, C → toluene, Cc1ccccc1 + C=CC(O)SC#N: ΔH -4.7 kcal/mol
  broken: C-O in C=CC(Oc1ccccc1)SC#N 100.6, C-H in methane, C 104.7
  formed: C-C in toluene, Cc1ccccc1 103.0, O-H in C=CC(O)SC#N 107.0

Clc1ccc(C2C=N2)cc1 + chlorine, ClCl → hydrogen chloride, Cl + Clc1ccc(C2(Cl)C=N2)cc1: ΔH -29.6 kcal/mol
  broken: H-C in Clc1ccc(C2C=N2)cc1 96.7, Cl-Cl in chlorine, ClCl 57.8
  formed: H-Cl in hydrogen chloride, Cl 103.0, C-Cl in Clc1ccc(C2(Cl)C=N2)cc1 81.1